# Effects of one substituent (computed, isolated molecules, 298.15 K, ±0.5 kcal/mol)

## Bond dissociation enthalpy

| substituent | molecule | product | bond dissociation enthalpy (kcal/mol) |
| --- | --- | --- | --- |
| tert-butyl | CC(C)(C)CC(=O)Nc1ccccc1 | CC(C)(C)CC(=O)Nc1[c]cccc1 + [H] | 112.9 |
| methyl | CCC(=O)Nc1ccccc1 | CCC(=O)Nc1[c]cccc1 + [H] | 112.9 |
| ethyl | CCCC(=O)Nc1ccccc1 | CCCC(=O)Nc1[c]cccc1 + [H] | 112.9 |
| isopropyl | CC(C)CC(=O)Nc1ccccc1 | CC(C)CC(=O)Nc1[c]cccc1 + [H] | 112.9 |
| cyclopropyl | O=C(CC1CC1)Nc1ccccc1 | O=C(CC1CC1)Nc1[c]cccc1 + [H] | 113.0 |
| hydroxymethyl | O=C(CCO)Nc1ccccc1 | O=C(CCO)Nc1[c]cccc1 + [H] | 113.0 |
| vinyl | C=CCC(=O)Nc1ccccc1 | C=CCC(=O)Nc1[c]cccc1 + [H] | 113.0 |
| acetoxy | CC(=O)OCC(=O)Nc1ccccc1 | CC(=O)OCC(=O)Nc1[c]cccc1 + [H] | 113.0 |
| aminomethyl | NCCC(=O)Nc1ccccc1 | NCCC(=O)Nc1[c]cccc1 + [H] | 113.1 |
| dimethylamino | CN(C)CC(=O)Nc1ccccc1 | CN(C)CC(=O)Nc1[c]cccc1 + [H] | 113.1 |
| amino | NCC(=O)Nc1ccccc1 | NCC(=O)Nc1[c]cccc1 + [H] | 113.1 |
| ethynyl | C#CCC(=O)Nc1ccccc1 | C#CCC(=O)Nc1[c]cccc1 + [H] | 113.2 |
| methoxy | COCC(=O)Nc1ccccc1 | COCC(=O)Nc1[c]cccc1 + [H] | 113.2 |
| methylthio | CSCC(=O)Nc1ccccc1 | CSCC(=O)Nc1[c]cccc1 + [H] | 113.2 |
| mercapto | O=C(CS)Nc1ccccc1 | O=C(CS)Nc1[c]cccc1 + [H] | 113.2 |
| trifluoromethyl | O=C(CC(F)(F)F)Nc1ccccc1 | O=C(CC(F)(F)F)Nc1[c]cccc1 + [H] | 113.2 |
| fluoro | O=C(CF)Nc1ccccc1 | O=C(CF)Nc1[c]cccc1 + [H] | 113.2 |
| hydroxy | O=C(CO)Nc1ccccc1 | O=C(CO)Nc1[c]cccc1 + [H] | 113.3 |
| bromo | O=C(CBr)Nc1ccccc1 | O=C(CBr)Nc1[c]cccc1 + [H] | 113.3 |
| chloro | O=C(CCl)Nc1ccccc1 | O=C(CCl)Nc1[c]cccc1 + [H] | 113.3 |
| benzyl | O=C(CCc1ccccc1)Nc1ccccc1 | O=C(CCc1ccccc1)Nc1[c]cccc1 + [H] | 113.3 |
| acetyl | CC(=O)CC(=O)Nc1ccccc1 | CC(=O)CC(=O)Nc1[c]cccc1 + [H] | 113.3 |
| formyl | O=CCC(=O)Nc1ccccc1 | O=CCC(=O)Nc1[c]cccc1 + [H] | 113.4 |
| methoxycarbonyl | COC(=O)CC(=O)Nc1ccccc1 | COC(=O)CC(=O)Nc1[c]cccc1 + [H] | 113.4 |
| carboxy | O=C(O)CC(=O)Nc1ccccc1 | O=C(O)CC(=O)Nc1[c]cccc1 + [H] | 113.4 |
| phenyl | O=C(Cc1ccccc1)Nc1ccccc1 | O=C(Cc1ccccc1)Nc1[c]cccc1 + [H] | 113.4 |
| methylsulfonyl | CS(=O)(=O)CC(=O)Nc1ccccc1 | CS(=O)(=O)CC(=O)Nc1[c]cccc1 + [H] | 113.5 |
| cyano | N#CCC(=O)Nc1ccccc1 | N#CCC(=O)Nc1[c]cccc1 + [H] | 113.5 |
| carbamoyl | NC(=O)CC(=O)Nc1ccccc1 | NC(=O)CC(=O)Nc1[c]cccc1 + [H] | 113.5 |
| nitro | O=C(C[N+](=O)[O-])Nc1ccccc1 | O=C(C[N+](=O)[O-])Nc1[c]cccc1 + [H] | 113.6 |
| acetamido | CC(=O)NCC(=O)Nc1ccccc1 | CC(=O)NCC(=O)Nc1[c]cccc1 + [H] | 113.6 |

| substituent | molecule | product | bond dissociation enthalpy (kcal/mol) |
| --- | --- | --- | --- |
| cyano | N#CCC(=O)CC(=O)OO | N#C[CH]C(=O)CC(=O)OO + [H] | 90.1 |
| isopropyl | CC(C)CC(=O)CC(=O)OO | CC(C)[CH]C(=O)CC(=O)OO + [H] | 91.5 |
| acetyl | CC(=O)CC(=O)CC(=O)OO | CC(=O)[CH]C(=O)CC(=O)OO + [H] | 91.7 |
| carbamoyl | NC(=O)CC(=O)CC(=O)OO | NC(=O)[CH]C(=O)CC(=O)OO + [H] | 91.9 |
| methoxycarbonyl | COC(=O)CC(=O)CC(=O)OO | COC(=O)[CH]C(=O)CC(=O)OO + [H] | 92.3 |
| hydroxymethyl | O=C(CCO)CC(=O)OO | O=C([CH]CO)CC(=O)OO + [H] | 93.5 |
| H | CC(=O)CC(=O)OO | [CH2]C(=O)CC(=O)OO + [H] | 95.9 |
| methylsulfonyl | CS(=O)(=O)CC(=O)CC(=O)OO | CS(=O)(=O)[CH]C(=O)CC(=O)OO + [H] | 98.0 |

## Proton affinity

| substituent | molecule | product | proton affinity (kcal/mol) |
| --- | --- | --- | --- |
| nitro | CC(O)(C#N)[N+](=O)[O-] | CC(O)(C#[NH+])[N+](=O)[O-] | 175.2 |
| cyano | CC(O)(C#N)C#N | CC(O)(C#N)C#[NH+] | 175.2 |
| fluoro | CC(O)(F)C#N | CC(O)(F)C#[NH+] | 178.5 |
| trifluoromethyl | CC(O)(C#N)C(F)(F)F | CC(O)(C#[NH+])C(F)(F)F | 178.6 |
| trifluoromethoxy | CC(O)(C#N)OC(F)(F)F | CC(O)(C#[NH+])OC(F)(F)F | 179.9 |
| cyanomethyl | CC(O)(C#N)CC#N | CC(O)(C#[NH+])CC#N | 182.5 |
| difluoromethyl | CC(O)(C#N)C(F)F | CC(O)(C#[NH+])C(F)F | 183.2 |
| 4-cyanophenyl | CC(O)(C#N)c1ccc(C#N)cc1 | CC(O)(C#[NH+])c1ccc(C#N)cc1 | 184.2 |
| carboxy | CC(O)(C#N)C(=O)O | CC(O)(C#[NH+])C(=O)O | 184.7 |
| H | CC(O)C#N | CC(O)C#[NH+] | 185.8 |
| 4-pyridyl | CC(O)(C#N)c1ccncc1 | CC(O)(C#[NH+])c1ccncc1 | 185.9 |
| fluoromethyl | CC(O)(C#N)CF | CC(O)(C#[NH+])CF | 185.9 |
| 4-(trifluoromethyl)phenyl | CC(O)(C#N)c1ccc(C(F)(F)F)cc1 | CC(O)(C#[NH+])c1ccc(C(F)(F)F)cc1 | 186.2 |
| ethynyl | C#CC(C)(O)C#N | C#CC(C)(O)C#[NH+] | 186.4 |
| chloromethyl | CC(O)(C#N)CCl | CC(O)(C#[NH+])CCl | 186.9 |
| methoxy | COC(C)(O)C#N | COC(C)(O)C#[NH+] | 187.3 |
| vinyl | C=CC(C)(O)C#N | C=CC(C)(O)C#[NH+] | 188.0 |
| acetoxy | CC(=O)OC(C)(O)C#N | CC(=O)OC(C)(O)C#[NH+] | 188.1 |
| methylthio | CSC(C)(O)C#N | CSC(C)(O)C#[NH+] | 188.9 |
| amino | CC(N)(O)C#N | CC(N)(O)C#[NH+] | 189.0 |
| cyclopropyl | CC(O)(C#N)C1CC1 | CC(O)(C#[NH+])C1CC1 | 189.4 |
| propargyl | C#CCC(C)(O)C#N | C#CCC(C)(O)C#[NH+] | 189.7 |
| 2-thienyl | CC(O)(C#N)c1cccs1 | CC(O)(C#[NH+])c1cccs1 | 189.8 |
| isopropenyl | C=C(C)C(C)(O)C#N | C=C(C)C(C)(O)C#[NH+] | 189.9 |
| hydroxymethyl | CC(O)(C#N)CO | CC(O)(C#[NH+])CO | 190.3 |
| allyl | C=CCC(C)(O)C#N | C=CCC(C)(O)C#[NH+] | 190.5 |
| propynyl | CC#CC(C)(O)C#N | CC#CC(C)(O)C#[NH+] | 190.5 |
| phenyl | CC(O)(C#N)c1ccccc1 | CC(O)(C#[NH+])c1ccccc1 | 191.1 |
| isopropyl | CC(C)C(C)(O)C#N | CC(C)C(C)(O)C#[NH+] | 191.1 |
| aminomethyl | CC(O)(C#N)CN | CC(O)(C#[NH+])CN | 191.3 |
| cyclobutyl | CC(O)(C#N)C1CCC1 | CC(O)(C#[NH+])C1CCC1 | 191.3 |
| 2-furyl | CC(O)(C#N)c1ccco1 | CC(O)(C#[NH+])c1ccco1 | 191.4 |
| dihydroxyboryl | CC(O)(C#N)B(O)O | CC(O)(C#[NH+])B(O)O | 192.0 |
| tert-butyl | CC(C)(C)C(C)(O)C#N | CC(C)(C)C(C)(O)C#[NH+] | 192.2 |
| dimethylphosphino | CP(C)C(C)(O)C#N | CP(C)C(C)(O)C#[NH+] | 192.3 |
| 4-methylphenyl | Cc1ccc(C(C)(O)C#N)cc1 | Cc1ccc(C(C)(O)C#[NH+])cc1 | 192.8 |
| methoxymethyl | COCC(C)(O)C#N | COCC(C)(O)C#[NH+] | 192.9 |
| 4-methoxyphenyl | COc1ccc(C(C)(O)C#N)cc1 | COc1ccc(C(C)(O)C#[NH+])cc1 | 193.8 |
| 4-aminophenyl | CC(O)(C#N)c1ccc(N)cc1 | CC(O)(C#[NH+])c1ccc(N)cc1 | 195.7 |
| trimethylsilyl | CC(O)(C#N)[Si](C)(C)C | CC(O)(C#[NH+])[Si](C)(C)C | 196.0 |